Relaxed molecules: calculated positions (Å); atoms in no particular order

Positions:
C1 -0.334 -1.378 -0.507
O2 -0.581 3.324 -0.726
F3 -2.263 4.643 -1.001
F4 1.743 -3.860 -1.769
C5 0.634 -3.371 -1.252
C6 1.409 -1.120 1.718
H7 -0.797 -1.966 0.286
C8 -1.737 3.739 -0.196
H9 0.567 -1.732 2.034
H10 -0.140 2.340 1.043
C11 0.109 -0.037 -0.005
F12 0.349 -4.059 -0.138
H13 -1.043 -1.209 -1.311
O14 0.966 0.058 1.036
H15 1.129 2.422 -0.191
N16 -0.354 1.000 -0.565
F17 -2.622 2.754 -0.024
C18 0.067 2.262 -0.025
H19 2.079 -1.700 1.091
O20 0.826 -2.067 -1.004
F21 -0.371 -3.587 -2.102
H22 1.935 -0.759 2.594
F23 -1.568 4.304 1.010

Bonds of each atom but hydrogen, with their lengths:
C1: H7 1.090, C11 1.499, H13 1.085, O20 1.438
O2: C8 1.338, C18 1.428
F3: C8 1.320
F4: C5 1.318
C5: F4 1.318, F12 1.340, O20 1.341, F21 1.334
C6: H9 1.088, O14 1.431, H19 1.086, H22 1.084
C8: O2 1.338, F3 1.320, F17 1.335, F23 1.342
C11: C1 1.499, O14 1.352, N16 1.266
F12: C5 1.340
O14: C6 1.431, C11 1.352
N16: C11 1.266, C18 1.436
F17: C8 1.335
C18: O2 1.428, H10 1.091, H15 1.087, N16 1.436
O20: C1 1.438, C5 1.341
F21: C5 1.334
F23: C8 1.342

Double bond: C11=N16

C11=N16 Z: O14 and C18 on the same side

SMILES: CO/C(COC(F)(F)F)=N\COC(F)(F)F

Atoms in the order of the SMILES: C6, O14, C11, C1, O20, C5, F12, F21, F4, N16, C18, O2, C8, F17, F23, F3

Positions:
Si1 1.209 -0.839 3.657
O2 0.029 -0.322 0.711
C3 -0.496 -0.470 -0.603
H4 -1.442 -1.019 -0.559
H5 0.420 2.657 -1.748
H6 -1.553 1.686 -3.061
H7 -2.306 0.180 -2.536
C8 -0.716 0.892 -1.231
H9 -0.699 0.160 -3.266
H10 0.178 -0.034 4.344
H11 -0.794 -2.486 1.822
H12 0.204 -1.049 -1.218
H13 1.293 1.142 -1.982
H14 2.412 -0.007 3.454
H15 1.566 -1.985 4.521
C16 -1.360 0.718 -2.600
H17 1.414 -2.471 0.936
C18 0.590 1.666 -1.330
Si19 0.405 -1.632 1.625
H20 -1.403 1.440 -0.580
H21 1.053 1.778 -0.352

Bonds of each atom but hydrogen, with their lengths:
Si1: H10 1.477, H14 1.477, H15 1.479, Si19 2.325
O2: C3 1.423, Si19 1.641
C3: O2 1.423, H4 1.095, C8 1.516, H12 1.097
C8: C3 1.516, C16 1.523, C18 1.521, H20 1.094
C16: H6 1.089, H7 1.090, C8 1.523, H9 1.092
C18: H5 1.089, C8 1.521, H13 1.093, H21 1.088
Si19: Si1 2.325, O2 1.641, H11 1.485, H17 1.482

SMILES: CC(C)CO[SiH2][SiH3]

Atoms in the order of the SMILES: C18, C8, C16, C3, O2, Si19, Si1

Positions:
H1 -1.229 -0.593 1.857
H2 2.248 3.029 -2.219
H3 -1.751 -0.566 -1.218
H4 0.957 0.756 1.107
C5 0.221 -0.604 -0.401
C6 1.303 0.324 0.167
N7 -0.417 -1.197 1.922
C8 1.686 1.387 -0.759
C9 -1.016 0.160 -0.869
H10 0.630 -1.084 -1.294
H11 2.184 -0.268 0.419
H12 -2.511 1.326 -0.110
C13 1.976 2.260 -1.540
N14 -1.636 0.933 0.214
H15 -0.903 -2.332 0.161
H16 0.775 -2.362 0.689
H17 -1.048 1.723 0.449
H18 -0.736 0.781 -1.724
H19 -0.633 -1.955 2.554
C20 -0.102 -1.718 0.595

Bonds of each atom but hydrogen, with their lengths:
C5: C6 1.534, C9 1.527, H10 1.093, C20 1.529
C6: H4 1.091, C5 1.534, C8 1.461, H11 1.091
N7: H1 1.014, H19 1.010, C20 1.460
C8: C6 1.461, C13 1.207
C9: H3 1.090, C5 1.527, N14 1.468, H18 1.093
C13: H2 1.061, C8 1.207
N14: C9 1.468, H12 1.012, H17 1.012
C20: C5 1.529, N7 1.460, H15 1.099, H16 1.092

Triple bond: C8#C13

SMILES: C#CCC(CN)CN

Atoms in the order of the SMILES: C13, C8, C6, C5, C9, N14, C20, N7

Positions:
C1 1.196 -0.472 -1.891
H2 3.469 1.903 -1.980
C3 -1.372 1.582 1.971
H4 -1.097 -2.888 -0.450
C5 -1.596 -1.483 1.202
H6 0.343 -2.256 0.472
H7 -1.910 -0.580 -0.788
H8 0.654 -1.368 -2.134
H9 -1.726 2.608 1.985
H10 -1.159 -1.206 2.150
C11 -0.691 -2.123 0.194
C12 -0.266 1.409 0.999
H13 0.512 2.160 1.018
C14 0.891 0.395 -0.883
C15 2.682 1.181 -1.870
H16 -2.623 -1.811 1.248
O17 1.799 1.415 -0.865
Cl18 -0.811 1.253 3.655
C19 -0.184 0.413 0.096
C20 -1.164 -0.706 -0.013
H21 -2.202 0.911 1.786
H22 2.893 -0.376 -3.370
C23 2.364 0.043 -2.533

Bonds of each atom but hydrogen, with their lengths:
C1: H8 1.075, C14 1.364, C23 1.429
C3: H9 1.085, C12 1.483, Cl18 1.805, H21 1.083
C5: H10 1.080, C11 1.498, H16 1.079, C20 1.506
C11: H4 1.079, C5 1.498, H6 1.079, C20 1.508
C12: C3 1.483, H13 1.082, C19 1.347
C14: C1 1.364, O17 1.366, C19 1.454
C15: H2 1.074, O17 1.358, C23 1.355
O17: C14 1.366, C15 1.358
Cl18: C3 1.805
C19: C12 1.347, C14 1.454, C20 1.491
C20: C5 1.506, H7 1.083, C11 1.508, C19 1.491
C23: C1 1.429, C15 1.355, H22 1.075

Double bond: C12=C19
Aromatic bonds: C1:C14, C1:C23, C14:O17, C15:O17, C15:C23

C12=C19 E: C3 and C14 on opposite sides

SMILES: ClC/C=C(/c1ccco1)C1CC1

Atoms in the order of the SMILES: Cl18, C3, C12, C19, C14, C1, C23, C15, O17, C20, C11, C5

Positions:
H1 1.321 -2.604 -1.013
C2 -0.540 1.065 -0.177
O3 0.384 1.247 -2.360
O4 -0.975 -0.288 1.681
C5 0.793 0.767 0.493
C6 -1.510 0.146 0.545
H7 -0.005 -1.491 -1.384
H8 -0.853 2.084 0.078
H9 -2.378 0.407 -1.523
H10 0.248 -2.079 0.303
O11 -1.761 0.680 -2.232
C12 0.723 -1.781 -0.629
H13 0.291 1.060 2.593
C14 -0.585 0.996 -1.699
H15 1.002 -0.534 2.233
C16 0.356 0.257 1.862
H17 1.431 1.642 0.577
O18 -2.612 -0.166 0.166
S19 1.913 -0.462 -0.320
O20 2.754 -0.946 0.802

Bonds of each atom but hydrogen, with their lengths:
C2: C5 1.521, C6 1.519, H8 1.096, C14 1.524
O3: C14 1.200
O4: C6 1.329, C16 1.450
C5: C2 1.521, C16 1.525, H17 1.086, S19 1.851
C6: C2 1.519, O4 1.329, O18 1.206
O11: H9 0.979, C14 1.329
C12: H1 1.087, H7 1.088, H10 1.088, S19 1.803
C14: C2 1.524, O3 1.200, O11 1.329
C16: O4 1.450, C5 1.525, H13 1.088, H15 1.087
O18: C6 1.206
S19: C5 1.851, C12 1.803, O20 1.483
O20: S19 1.483

Double bonds: O3=C14, C6=O18, S19=O20

SMILES: C[S@](=O)[C@@H]1COC(=O)[C@@H]1C(=O)O

Atoms in the order of the SMILES: C12, S19, O20, C5, C16, O4, C6, O18, C2, C14, O3, O11

Positions:
H1 0.508 -1.400 1.205
H2 0.046 0.649 2.052
O3 2.457 0.174 1.122
H4 -0.699 -0.572 -1.460
H5 -0.467 -4.780 -0.912
H6 -0.865 3.525 -2.401
C7 -1.092 2.795 -1.637
C8 0.085 -2.861 -0.270
C9 -0.392 1.002 -0.042
C10 -0.766 -3.875 -0.406
C11 -0.054 -0.385 -0.600
H12 -1.455 1.021 0.205
H13 3.398 2.216 0.864
H14 0.890 2.162 -1.422
H15 -1.773 -3.826 -0.013
C16 -0.138 2.041 -1.094
H17 0.977 -0.406 -0.955
N18 -2.615 -1.474 1.449
O19 2.456 2.404 0.961
C20 0.356 1.337 1.267
C21 -1.553 -1.524 0.994
H22 -2.125 2.698 -1.330
H23 0.100 2.349 1.570
C24 1.846 1.214 1.123
C25 -0.213 -1.545 0.398
H26 1.090 -2.934 -0.668

Bonds of each atom but hydrogen, with their lengths:
O3: C24 1.206
C7: H6 1.081, C16 1.332, H22 1.082
C8: C10 1.331, C25 1.506, H26 1.083
C9: C11 1.533, H12 1.091, C16 1.500, C20 1.544
C10: H5 1.079, C8 1.331, H15 1.082
C11: H4 1.091, C9 1.533, H17 1.091, C25 1.538
C16: C7 1.332, C9 1.500, H14 1.086
N18: C21 1.156
O19: H13 0.965, C24 1.347
C20: H2 1.089, C9 1.544, H23 1.087, C24 1.502
C21: N18 1.156, C25 1.467
C24: O3 1.206, O19 1.347, C20 1.502
C25: H1 1.092, C8 1.506, C11 1.538, C21 1.467

Double bonds: O3=C24, C7=C16, C8=C10
Triple bond: N18#C21

C9 [C@H]: H12, C20, C11 anticlockwise seen from C16
C25 [C@@H]: H1, C21, C8 clockwise seen from C11

SMILES: C=C[C@H](CC(=O)O)C[C@@H](C#N)C=C

Atoms in the order of the SMILES: C7, C16, C9, C20, C24, O3, O19, C11, C25, C21, N18, C8, C10

Positions:
H1 0.975 0.531 -2.012
C2 -0.045 0.316 -1.732
C3 0.151 -0.327 1.872
H4 -1.468 -0.183 -0.276
C5 0.515 -0.030 0.619
H6 0.874 -0.360 2.674
H7 1.554 0.183 0.395
C8 -0.425 0.024 -0.486
H9 -0.879 -0.543 2.116
Br10 -1.252 0.391 -3.168

Bonds of each atom but hydrogen, with their lengths:
C2: H1 1.079, C8 1.335, Br10 1.877
C3: C5 1.338, H6 1.080, H9 1.080
C5: C3 1.338, H7 1.084, C8 1.452
C8: C2 1.335, H4 1.084, C5 1.452
Br10: C2 1.877

Double bonds: C2=C8, C3=C5

C8=C2 E: C5 and Br10 on opposite sides

SMILES: C=C/C=C/Br

Atoms in the order of the SMILES: C3, C5, C8, C2, Br10

Positions:
F1 -0.296 3.924 -1.634
N2 -0.289 1.179 -0.917
H3 1.622 1.754 -0.054
C4 -0.533 -2.401 1.189
C5 -0.638 -2.423 -0.193
H6 -0.011 3.786 0.321
C7 -0.322 -0.032 -0.206
C8 0.671 1.341 -2.002
C9 0.832 2.076 -0.723
N10 -0.645 -3.658 1.930
H11 -0.619 -1.220 -1.968
H12 -0.800 -3.361 -0.700
H13 1.355 0.521 -2.180
C14 0.495 3.533 -0.611
C15 -0.325 -1.223 1.891
F16 1.644 4.252 -0.681
H17 -0.246 -1.251 2.967
H18 0.300 1.863 -2.872
O19 -0.835 -4.680 1.285
O20 -0.541 -3.612 3.147
H21 -0.066 0.896 1.714
C22 -0.533 -1.231 -0.891
C23 -0.221 -0.035 1.187

Bonds of each atom but hydrogen, with their lengths:
F1: C14 1.351
N2: C7 1.405, C8 1.458, C9 1.449
C4: C5 1.386, N10 1.463, C15 1.387
C5: C4 1.386, H12 1.078, C22 1.385
C7: N2 1.405, C22 1.397, C23 1.397
C8: N2 1.458, C9 1.484, H13 1.083, H18 1.080
C9: N2 1.449, H3 1.084, C8 1.484, C14 1.500
N10: C4 1.463, O19 1.223, O20 1.222
C14: F1 1.351, H6 1.090, C9 1.500, F16 1.357
C15: C4 1.387, H17 1.079, C23 1.385
F16: C14 1.357
O19: N10 1.223
O20: N10 1.222
C22: C5 1.385, C7 1.397, H11 1.080
C23: C7 1.397, C15 1.385, H21 1.081

Double bond: N10=O20
Aromatic bonds: C4:C5, C4:C15, C5:C22, C7:C22, C7:C23, C15:C23

SMILES: O=[N+]([O-])c1ccc(N2C[C@H]2C(F)F)cc1

Atoms in the order of the SMILES: O20, N10, O19, C4, C5, C22, C7, N2, C8, C9, C14, F1, F16, C23, C15